Conformers (calculated, gas phase, atoms numbered as in the SMILES, hydrogens last, ±0.4 kJ/mol)

Nc1ccc(CCC(=O)O)cc1

{"conformer": "1", "shape": "H13-N1-C2-C3 -156°; C4-C5-C6-C7 -83°; C5-C6-C7-C8 -71°; C6-C7-C8-O9 -27°; C7-C8-O10-H21 178°", "energy_above_the_lowest_kj_per_mol": 0.0}
{"conformer": "2", "shape": "H13-N1-C2-C3 -156°; C4-C5-C6-C7 95°; C5-C6-C7-C8 -70°; C6-C7-C8-O9 -28°; C7-C8-O10-H21 178°", "energy_above_the_lowest_kj_per_mol": 0.1}
{"conformer": "3", "shape": "H13-N1-C2-C3 -156°; C4-C5-C6-C7 -89°; C5-C6-C7-C8 -180°; C6-C7-C8-O9 0°; C7-C8-O10-H21 -180°", "energy_above_the_lowest_kj_per_mol": 1.3}
{"conformer": "4", "shape": "H13-N1-C2-C3 156°; C4-C5-C6-C7 -78°; C5-C6-C7-C8 -61°; C6-C7-C8-O9 131°; C7-C8-O10-H21 -179°", "energy_above_the_lowest_kj_per_mol": 3.6}
{"conformer": "5", "shape": "H13-N1-C2-C3 -156°; C4-C5-C6-C7 -87°; C5-C6-C7-C8 -179°; C6-C7-C8-O9 70°; C7-C8-O10-H21 178°", "energy_above_the_lowest_kj_per_mol": 4.5}

Nc1ccc(CCF)cc1

{"conformer": "1", "shape": "H11-N1-C2-C3 -27°; C4-C5-C6-C7 -88°; C5-C6-C7-F8 -180°", "energy_above_the_lowest_kj_per_mol": 0.0}
{"conformer": "2", "shape": "H11-N1-C2-C3 28°; C4-C5-C6-C7 -82°; C5-C6-C7-F8 65°", "energy_above_the_lowest_kj_per_mol": 2.3}

Nc1ccc(CCO)cc1

{"conformer": "1", "shape": "H11-N1-C2-C3 27°; C4-C5-C6-C7 -96°; C5-C6-C7-O8 61°; C6-C7-O8-H19 -55°", "energy_above_the_lowest_kj_per_mol": 0.0}
{"conformer": "2", "shape": "H11-N1-C2-C3 -26°; C4-C5-C6-C7 -88°; C5-C6-C7-O8 -180°; C6-C7-O8-H19 180°", "energy_above_the_lowest_kj_per_mol": 5.6}
{"conformer": "3", "shape": "H11-N1-C2-C3 -27°; C4-C5-C6-C7 -104°; C5-C6-C7-O8 -70°; C6-C7-O8-H19 171°", "energy_above_the_lowest_kj_per_mol": 7.9}
{"conformer": "4", "shape": "H11-N1-C2-C3 155°; C4-C5-C6-C7 -130°; C5-C6-C7-O8 -74°; C6-C7-O8-H19 -65°", "energy_above_the_lowest_kj_per_mol": 11.6}

O=C(O)CCCCc1ccccc1

{"conformer": "1", "shape": "O1-C2-O3-H14 -1°; O1-C2-C4-C5 -14°; C2-C4-C5-C6 -71°; C4-C5-C6-C7 179°; C5-C6-C7-C8 178°", "energy_above_the_lowest_kj_per_mol": 0.0}
{"conformer": "2", "shape": "O1-C2-O3-H14 1°; O1-C2-C4-C5 15°; C2-C4-C5-C6 71°; C4-C5-C6-C7 -177°; C5-C6-C7-C8 180°", "energy_above_the_lowest_kj_per_mol": 0.2}
{"conformer": "3", "shape": "O1-C2-O3-H14 0°; O1-C2-C4-C5 4°; C2-C4-C5-C6 -177°; C4-C5-C6-C7 -180°; C5-C6-C7-C8 65°", "energy_above_the_lowest_kj_per_mol": 0.9}
{"conformer": "4", "shape": "O1-C2-O3-H14 0°; O1-C2-C4-C5 0°; C2-C4-C5-C6 180°; C4-C5-C6-C7 180°; C5-C6-C7-C8 180°", "energy_above_the_lowest_kj_per_mol": 1.1}
{"conformer": "5", "shape": "O1-C2-O3-H14 -1°; O1-C2-C4-C5 -21°; C2-C4-C5-C6 -65°; C4-C5-C6-C7 -61°; C5-C6-C7-C8 -58°", "energy_above_the_lowest_kj_per_mol": 1.5}

O=C(O)CCCCl

{"conformer": "1", "shape": "O1-C2-O3-H8 0°; O1-C2-C4-C5 6°; C2-C4-C5-C6 68°; C4-C5-C6-Cl7 63°", "energy_above_the_lowest_kj_per_mol": 0.0}
{"conformer": "2", "shape": "O1-C2-O3-H8 0°; O1-C2-C4-C5 0°; C2-C4-C5-C6 177°; C4-C5-C6-Cl7 63°", "energy_above_the_lowest_kj_per_mol": 3.3}
{"conformer": "3", "shape": "O1-C2-O3-H8 0°; O1-C2-C4-C5 -4°; C2-C4-C5-C6 -69°; C4-C5-C6-Cl7 -178°", "energy_above_the_lowest_kj_per_mol": 4.8}
{"conformer": "4", "shape": "O1-C2-O3-H8 0°; O1-C2-C4-C5 1°; C2-C4-C5-C6 179°; C4-C5-C6-Cl7 -180°", "energy_above_the_lowest_kj_per_mol": 7.1}
{"conformer": "5", "shape": "O1-C2-O3-H8 1°; O1-C2-C4-C5 146°; C2-C4-C5-C6 -62°; C4-C5-C6-Cl7 -63°", "energy_above_the_lowest_kj_per_mol": 7.9}

14
O=C(O)CCCCl conformer 1, 0.0 kJ/mol
O 0.083 -1.437 -1.380
C 0.037 -0.238 -1.487
O 0.389 0.401 -2.619
C -0.417 0.725 -0.426
C -0.708 0.047 0.901
C 0.522 -0.508 1.588
Cl 1.670 0.798 2.026
H 0.656 -0.283 -3.246
H 0.344 1.499 -0.319
H -1.307 1.225 -0.811
H -1.395 -0.786 0.741
H -1.197 0.759 1.566
H 1.062 -1.198 0.949
H 0.261 -1.004 2.517

14
O=C(O)CCCCl conformer 2, 3.3 kJ/mol
O -0.052 -2.430 0.235
C 0.639 -1.545 0.667
O 1.689 -1.775 1.482
C 0.467 -0.079 0.390
C -0.706 0.196 -0.531
C -0.935 1.673 -0.762
Cl 0.455 2.438 -1.594
H 1.732 -2.732 1.604
H 1.399 0.294 -0.035
H 0.348 0.428 1.350
H -1.617 -0.220 -0.098
H -0.555 -0.307 -1.485
H -1.799 1.845 -1.396
H -1.065 2.213 0.173

14
O=C(O)CCCCl conformer 3, 4.8 kJ/mol
O 0.560 -1.794 -0.633
C -0.547 -1.351 -0.468
O -1.641 -2.137 -0.405
C -0.905 0.102 -0.322
C 0.307 1.022 -0.309
C 1.129 0.853 0.952
Cl 2.503 1.994 0.964
H -1.330 -3.044 -0.518
H -1.569 0.350 -1.151
H -1.505 0.210 0.584
H 0.935 0.816 -1.175
H -0.028 2.056 -0.381
H 0.541 1.067 1.841
H 1.549 -0.145 1.021

14
O=C(O)CCCCl conformer 4, 7.1 kJ/mol
O -1.701 1.190 -1.270
C -0.762 1.536 -0.603
O -0.435 2.832 -0.422
C 0.184 0.623 0.125
C -0.158 -0.843 -0.080
C 0.828 -1.727 0.651
Cl 0.439 -3.451 0.407
H -1.083 3.347 -0.917
H 0.155 0.898 1.182
H 1.194 0.854 -0.218
H -0.146 -1.082 -1.143
H -1.167 -1.043 0.275
H 1.843 -1.583 0.288
H 0.809 -1.553 1.724

O=C(O)CCCOC(F)(F)F

{"conformer": "1", "shape": "O1-C2-O3-H12 0°; O1-C2-C4-C5 5°; C2-C4-C5-C6 69°; C4-C5-C6-O7 62°; C5-C6-O7-C8 -179°", "energy_above_the_lowest_kj_per_mol": 0.0}
{"conformer": "2", "shape": "O1-C2-O3-H12 0°; O1-C2-C4-C5 -2°; C2-C4-C5-C6 177°; C4-C5-C6-O7 62°; C5-C6-O7-C8 -179°", "energy_above_the_lowest_kj_per_mol": 3.0}
{"conformer": "3", "shape": "O1-C2-O3-H12 0°; O1-C2-C4-C5 -3°; C2-C4-C5-C6 -71°; C4-C5-C6-O7 -176°; C5-C6-O7-C8 -179°", "energy_above_the_lowest_kj_per_mol": 4.9}
{"conformer": "4", "shape": "O1-C2-O3-H12 0°; O1-C2-C4-C5 1°; C2-C4-C5-C6 69°; C4-C5-C6-O7 170°; C5-C6-O7-C8 103°", "energy_above_the_lowest_kj_per_mol": 8.1}
{"conformer": "5", "shape": "O1-C2-O3-H12 0°; O1-C2-C4-C5 -101°; C2-C4-C5-C6 -178°; C4-C5-C6-O7 -61°; C5-C6-O7-C8 179°", "energy_above_the_lowest_kj_per_mol": 8.6}

18
O=C(O)CCCOC(F)(F)F conformer 1, 0.0 kJ/mol
O -1.174 1.482 -1.654
C -1.111 0.292 -1.826
O -2.110 -0.413 -2.389
C 0.054 -0.588 -1.468
C 1.152 0.158 -0.728
C 0.750 0.584 0.664
O 0.463 -0.624 1.403
C 0.057 -0.438 2.661
F -0.170 -1.620 3.206
F -1.067 0.283 2.740
F 0.969 0.199 3.407
H -2.810 0.220 -2.592
H 0.432 -1.012 -2.400
H -0.320 -1.427 -0.882
H 2.035 -0.476 -0.662
H 1.426 1.056 -1.282
H -0.138 1.211 0.644
H 1.561 1.114 1.159

18
O=C(O)CCCOC(F)(F)F conformer 2, 3.0 kJ/mol
O 3.235 0.543 -0.568
C 2.488 0.918 0.297
O 2.848 1.820 1.230
C 1.071 0.460 0.491
C 0.634 -0.518 -0.585
C -0.762 -1.038 -0.350
O -1.651 0.095 -0.395
C -2.939 -0.184 -0.180
F -3.439 -1.038 -1.081
F -3.153 -0.735 1.022
F -3.629 0.940 -0.248
H 3.764 2.058 1.040
H 0.430 1.341 0.512
H 1.004 0.012 1.485
H 1.316 -1.368 -0.610
H 0.687 -0.044 -1.564
H -0.850 -1.515 0.627
H -1.053 -1.746 -1.124

18
O=C(O)CCCOC(F)(F)F conformer 3, 4.9 kJ/mol
O 2.092 0.830 -1.023
C 1.549 1.727 -0.434
O 1.763 3.025 -0.727
C 0.578 1.575 0.705
C 0.262 0.126 1.034
C -0.578 -0.528 -0.037
O -0.879 -1.855 0.433
C -1.609 -2.599 -0.401
F -1.010 -2.795 -1.581
F -2.802 -2.050 -0.669
F -1.815 -3.777 0.160
H 2.398 3.041 -1.454
H 1.018 2.078 1.566
H -0.321 2.141 0.457
H -0.282 0.082 1.977
H 1.186 -0.438 1.155
H -0.037 -0.593 -0.978
H -1.514 0.013 -0.185

18
O=C(O)CCCOC(F)(F)F conformer 4, 8.1 kJ/mol
O 1.639 -1.384 -0.638
C 1.902 -0.312 -1.116
O 3.115 -0.020 -1.623
C 0.958 0.853 -1.238
C -0.423 0.571 -0.669
C -0.400 0.441 0.840
O -1.747 0.409 1.354
C -2.197 -0.795 1.711
F -2.148 -1.686 0.712
F -3.456 -0.672 2.095
F -1.503 -1.328 2.724
H 3.654 -0.814 -1.516
H 0.897 1.105 -2.297
H 1.426 1.713 -0.754
H -1.090 1.391 -0.932
H -0.827 -0.341 -1.105
H 0.058 1.316 1.297
H 0.142 -0.447 1.156